Calculated geometry and vibrations of CC(C)n1cnnc1CC[C@@H](C=O)c1cc(OCBr)nnn1, C13H17BrN6O2 (isolated molecules, Å, at the energy minimum)

Harmonic vibrations (cm^-1): 14, 21, 41, 52, 56, 69, 84, 96, 112, 117, 137, 148, 188, 202, 211, 228, 234, 250, 282, 298, 300, 316, 336, 359, 417, 438, 463, 495, 538, 599, 609, 623, 654, 672, 686, 716, 725, 762, 782, 798, 835, 847, 892, 909, 929, 943, 943, 949, 956, 968, 985, 1001, 1024, 1045, 1059, 1065, 1075, 1107, 1118, 1153, 1170, 1178, 1198, 1225, 1234, 1239, 1241, 1251, 1310, 1314, 1325, 1347, 1366, 1368, 1370, 1390, 1409, 1420, 1422, 1432, 1444, 1452, 1479, 1486, 1496, 1498, 1502, 1511, 1520, 1537, 1554, 1564, 1635, 1782, 2960, 3021, 3041, 3043, 3048, 3066, 3072, 3106, 3108, 3120, 3125, 3126, 3130, 3138, 3192, 3221, 3284
Zero-point energy: 192.1 kcal/mol
Entropy at 298.15 K (vibrations below 60 cm^-1 counted as 60): 646.9 J/(mol K)
Rotational constants (GHz): 0.387, 0.134, 0.116

39
CC(C)n1cnnc1CC[C@@H](C=O)c1cc(OCBr)nnn1 C13H17BrN6O2
C 2.320 0.861 2.199
C 1.537 -0.395 1.863
C 2.160 -1.638 2.481
N 1.420 -0.557 0.410
C 2.164 0.022 -0.572
N 1.730 -0.317 -1.758
N 0.654 -1.160 -1.560
C 0.487 -1.291 -0.265
C -0.580 -2.113 0.385
C -1.897 -2.113 -0.397
C -2.750 -0.851 -0.200
C -3.343 -0.765 1.196
O -3.304 -1.667 1.995
C -1.980 0.399 -0.506
C -1.775 0.861 -1.781
C -0.841 1.883 -1.881
O -0.505 2.318 -3.097
C 0.639 3.158 -3.149
Br 0.925 3.581 -4.997
N -0.259 2.430 -0.819
N -0.568 1.985 0.392
N -1.392 0.983 0.562
H 1.869 1.737 1.736
H 3.360 0.776 1.885
H 2.311 1.000 3.279
H 0.518 -0.268 2.230
H 3.175 -1.774 2.109
H 1.584 -2.530 2.242
H 2.198 -1.534 3.564
H 2.988 0.685 -0.382
H -0.752 -1.766 1.403
H -0.226 -3.142 0.464
H -1.679 -2.237 -1.456
H -2.495 -2.961 -0.068
H -3.604 -0.904 -0.885
H -3.855 0.181 1.432
H -2.217 0.412 -2.658
H 0.473 4.085 -2.615
H 1.510 2.625 -2.783